Geometry and vibrations, calculated (isolated molecules, Å, at the energy minimum)

OCO/N=C\c1cnc(S)cn1, C6H7N3O2S:

19
OCO/N=C\c1cnc(S)cn1 C6H7N3O2S
C 0.604 -0.657 -0.303
C 0.521 -2.689 -1.337
H 0.988 2.823 2.948
H 0.624 3.791 0.956
N 1.295 1.464 0.845
H 1.037 -3.572 -1.693
H -2.937 -3.195 -2.178
H -1.124 3.478 1.241
S -1.765 -3.828 -2.295
N -1.511 -1.475 -1.063
C -0.111 3.135 1.423
O -0.034 1.867 0.786
H 2.541 -0.002 0.367
H -1.304 0.338 -0.109
C -0.778 -0.531 -0.465
C 1.506 0.310 0.331
N 1.245 -1.757 -0.748
O 0.068 3.050 2.793
C -0.866 -2.549 -1.499

Harmonic vibrations (cm^-1): 29, 51, 86, 113, 145, 216, 252, 272, 302, 339, 398, 413, 453, 472, 565, 606, 639, 662, 786, 799, 847, 907, 915, 929, 939, 967, 1038, 1045, 1090, 1126, 1147, 1203, 1264, 1306, 1324, 1338, 1367, 1409, 1444, 1489, 1518, 1559, 1599, 1676, 2715, 3060, 3162, 3177, 3193, 3260, 3824
Zero-point energy: 355.5 kJ/mol
Entropy at 298.15 K (vibrations below 60 cm^-1 counted as 60): 445.8 J/(mol K)
Rotational constants (GHz): 2.605, 0.324, 0.294

OCO/N=C\c1nnnn1Cc1nnon1, C5H6N8O3:

22
OCO/N=C\c1nnnn1Cc1nnon1 C5H6N8O3
H -1.410 -2.458 -0.417
O 0.915 0.330 0.842
N -0.061 -1.295 -1.394
H -0.154 -1.789 0.637
H 2.751 1.852 1.906
H 0.558 1.692 2.325
C 0.653 -0.241 -1.843
C -1.705 -0.440 0.192
O 2.515 1.051 2.379
C 1.174 0.806 2.165
H 0.872 -0.009 2.814
C 0.937 1.064 -1.252
N 1.079 -0.524 -3.061
O -2.909 1.274 0.205
N -0.061 -2.233 -2.362
N -2.125 -0.247 1.492
N 1.086 1.395 -0.027
H 1.095 1.860 -1.965
N -2.849 0.778 1.499
N 0.631 -1.765 -3.341
N -2.171 0.471 -0.603
C -0.820 -1.572 -0.192

Harmonic vibrations (cm^-1): 34, 37, 53, 60, 82, 106, 154, 206, 216, 262, 312, 315, 352, 387, 438, 535, 558, 655, 676, 701, 707, 715, 736, 777, 790, 825, 897, 930, 949, 979, 1022, 1035, 1052, 1081, 1097, 1112, 1136, 1154, 1259, 1280, 1295, 1306, 1319, 1338, 1407, 1411, 1443, 1461, 1477, 1489, 1515, 1538, 1611, 1697, 3065, 3099, 3157, 3164, 3216, 3829
Zero-point energy: 391.8 kJ/mol
Entropy at 298.15 K (vibrations below 60 cm^-1 counted as 60): 495.2 J/(mol K)
Rotational constants (GHz): 0.672, 0.508, 0.351

OCOc1ccccc1C(F)F, C8H8F2O2:

20
OCOc1ccccc1C(F)F C8H8F2O2
C -1.777 1.514 0.474
H -1.789 -2.181 -1.973
F -1.824 2.267 -0.662
H 0.210 2.310 2.143
F -2.077 2.347 1.504
H -0.436 -2.628 -0.891
O 0.135 -1.813 -2.622
C -0.059 -0.193 -0.114
O -1.030 -0.657 -0.960
H -2.564 0.766 0.401
C 0.499 1.456 1.550
C 1.762 0.892 1.689
C 2.107 -0.209 0.917
H 1.503 -1.585 -0.616
H 3.090 -0.648 1.009
C -0.809 -1.892 -1.601
C -0.414 0.921 0.652
H 2.468 1.310 2.391
H -0.202 -1.222 -3.299
C 1.206 -0.756 0.007

Harmonic vibrations (cm^-1): 39, 65, 106, 141, 164, 213, 272, 319, 362, 366, 444, 491, 540, 564, 567, 642, 672, 748, 770, 804, 860, 888, 969, 1000, 1045, 1063, 1086, 1089, 1095, 1111, 1156, 1183, 1229, 1265, 1292, 1328, 1335, 1385, 1404, 1422, 1451, 1498, 1534, 1537, 1644, 1659, 3068, 3122, 3128, 3191, 3206, 3219, 3229, 3833
Zero-point energy: 399.6 kJ/mol
Entropy at 298.15 K (vibrations below 60 cm^-1 counted as 60): 429.2 J/(mol K)
Rotational constants (GHz): 1.211, 0.773, 0.509

OCOc1ccncc1, C6H7NO2:

16
OCOc1ccncc1 C6H7NO2
N 1.005 2.360 -1.011
H -1.525 -2.769 0.678
C -0.260 0.872 0.409
C 0.168 -0.225 -0.329
C -1.222 -1.739 0.852
H 1.376 -0.851 -1.988
H -2.052 -1.059 0.671
H -0.162 -2.190 2.395
O -0.818 -1.527 2.168
H -0.130 3.001 0.573
C 1.028 -0.014 -1.402
C 1.410 1.284 -1.695
H -0.889 0.770 1.279
H 2.075 1.472 -2.528
O -0.193 -1.515 -0.087
C 0.188 2.130 0.016

Harmonic vibrations (cm^-1): 67, 130, 206, 273, 364, 378, 397, 517, 551, 635, 676, 746, 811, 837, 858, 972, 1002, 1008, 1046, 1076, 1083, 1109, 1115, 1237, 1263, 1274, 1320, 1366, 1405, 1449, 1453, 1532, 1538, 1624, 1642, 3071, 3132, 3174, 3178, 3215, 3231, 3839
Zero-point energy: 333.7 kJ/mol
Entropy at 298.15 K (vibrations below 60 cm^-1 counted as 60): 362.5 J/(mol K)
Rotational constants (GHz): 4.208, 1.093, 0.906